**Vibrations of CC/C(C)=C\C=O, C6H10O (calculated, gas phase, harmonic)**

Harmonic vibrations (cm^-1): 44, 118, 166, 202, 235, 239, 262, 374, 466, 528, 583, 787, 824, 869, 982, 1009, 1021, 1049, 1085, 1109, 1158, 1221, 1298, 1326, 1374, 1414, 1418, 1428, 1487, 1492, 1504, 1508, 1522, 1689, 1734, 2956, 3032, 3043, 3049, 3093, 3105, 3124, 3126, 3136, 3172
Zero-point energy: 92.0 kcal/mol
Entropy at 298.15 K (vibrations below 60 cm^-1 counted as 60): 374.4 J/(mol K)
Rotational constants (GHz): 3.985, 1.602, 1.238